**Computed tautomeric equilibria (gas phase, 298.15 K, from a machine-learned potential, ±0.6 kcal/mol)**

tautomer A                       tautomer B                       ΔH (A to B) (kcal/mol)  ΔG (A to B) (kcal/mol)
CC(C)C1C=C(O)N(C(F)(F)F)CC1      CC(C)C1CCN(C(F)(F)F)C(=O)C1      -19.8                   -19.9
CC(C)C1CCN(C(=N)O)C(=O)C1        CC(C)C1CCN(C(N)=O)C(=O)C1        -13.7                   -14.3
CC(C)C1C=C(O)N(C(N)=O)CC1        CC(C)C1CCN(C(N)=O)C(=O)C1        -21.1                   -21.5
CC(C)C1C=C(O)N(C(=N)O)CC1        CC(C)C1CCN(C(N)=O)C(=O)C1        -37.2                   -37.4
CC(C)C1C=C(O)N(C)CC1             CC(C)C1CCN(C)C(=O)C1             -23.7                   -24.4
CC(C)C1C=C(O)N(C2CC2)CC1         CC(C)C1CCN(C2CC2)C(=O)C1         -22.4                   -22.6
CC(C)C1C=C(O)N(C=O)CC1           CC(C)C1CCN(C=O)C(=O)C1           -15.7                   -16.4
CC(C)C1C=C(O)N(CN)CC1            CC(C)C1CCN(CN)C(=O)C1            -23.4                   -23.7
CC(C)C1C=C(O)N(Cc2ccccc2)CC1     CC(C)C1CCN(Cc2ccccc2)C(=O)C1     -24.6                   -24.5
CC(C)C1C=C(O)N(Cl)CC1            CC(C)C1CCN(Cl)C(=O)C1            -17.5                   -17.9
CC(C)C1C=C(O)N(N(C)C)CC1         CC(C)C1CCN(N(C)C)C(=O)C1         -19.5                   -20.3
CC(C)C1C=C(O)N(O)CC1             CC(C)C1CCN(O)C(=O)C1             -22.6                   -22.9
CC(C)C1C=C(O)N([N+](=O)[O-])CC1  CC(C)C1CCN([N+](=O)[O-])C(=O)C1  -12.8                   -13.3
CC(C)C1C=C(O)NCC1                CC(C)C1CCNC(=O)C1                -21.9                   -22.0
CC(C)C1CCN=C(O)C1                CC(C)C1CCNC(=O)C1                -9.2                    -9.6